Proton affinities, calculated (gas phase, 298.15 K, machine-learned potential, ±2 kJ/mol)

**CCCC(C)S**

ion formed: atom; proton affinity (kJ/mol)
CCCC(C)[SH2+]: S; 813.5

**CCCC(C)S(C)(=O)=O**

CCCC(C)S(C)(=O)=[OH+]: O; 828.0

**COC(=O)C(C)CC(=O)O**

COC(=[OH+])C(C)CC(=O)O: O; 888.4

**COC(=O)C(C)CC(C)(C)C**

COC(=[OH+])C(C)CC(C)(C)C: O; 850.5
C[OH+]C(=O)C(C)CC(C)(C)C: O; 772.4

**COC(=O)C(C)CC(C)=O**

COC(=[OH+])C(C)CC(C)=O: O; 902.3